Electron affinities of radicals (calculated, isolated molecules, 298.15 K, from a machine-learned potential, ±2 kJ/mol)

radical,anion,electron affinity (kJ/mol)
COC(=O)[CH]NS(=O)(=O)CC(C)C,COC(=O)[CH-]NS(=O)(=O)CC(C)C,205.0
COC(=O)C[N]S(=O)(=O)CC(C)C,COC(=O)C[N-]S(=O)(=O)CC(C)C,307.2
COC(=O)CNS(=O)(=O)[CH]C(C)C,COC(=O)CNS(=O)(=O)[CH-]C(C)C,203.4
COC(=O)[CH]NS(=O)(=O)CC=O,COC(=O)[CH-]NS(=O)(=O)CC=O,242.8
COC(=O)C[N]S(=O)(=O)CC=O,COC(=O)C[N-]S(=O)(=O)CC=O,349.2
COC(=O)CNS(=O)(=O)[CH]C=O,COC(=O)CNS(=O)(=O)[CH-]C=O,316.5
COC(=O)[CH]NS(=O)(=O)CCN,COC(=O)[CH-]NS(=O)(=O)CCN,218.7
COC(=O)C[N]S(=O)(=O)CCN,COC(=O)C[N-]S(=O)(=O)CCN,325.8
COC(=O)CNS(=O)(=O)[CH]CN,COC(=O)CNS(=O)(=O)[CH-]CN,213.7
COC(=O)[CH]NS(=O)(=O)CCc1ccccc1,COC(=O)[CH-]NS(=O)(=O)CCc1ccccc1,222.2
COC(=O)C[N]S(=O)(=O)CCc1ccccc1,COC(=O)C[N-]S(=O)(=O)CCc1ccccc1,318.2
COC(=O)CNS(=O)(=O)[CH]Cc1ccccc1,COC(=O)CNS(=O)(=O)[CH-]Cc1ccccc1,213.6
COC(=O)[CH]NS(=O)(=O)CN,COC(=O)[CH-]NS(=O)(=O)CN,228.4
COC(=O)C[N]S(=O)(=O)CN,COC(=O)C[N-]S(=O)(=O)CN,322.7
COC(=O)CNS(=O)(=O)[CH]N,COC(=O)CNS(=O)(=O)[CH-]N,155.3
COC(=O)[CH]NS(=O)(=O)CN(C)C,COC(=O)[CH-]NS(=O)(=O)CN(C)C,203.1
COC(=O)C[N]S(=O)(=O)CN(C)C,COC(=O)C[N-]S(=O)(=O)CN(C)C,317.6
COC(=O)CNS(=O)(=O)[CH]N(C)C,COC(=O)CNS(=O)(=O)[CH-]N(C)C,152.2
COC(=O)[CH]NS(=O)(=O)CNC(C)=O,COC(=O)[CH-]NS(=O)(=O)CNC(C)=O,254.9
COC(=O)C[N]S(=O)(=O)CNC(C)=O,COC(=O)C[N-]S(=O)(=O)CNC(C)=O,354.1
COC(=O)CNS(=O)(=O)[CH]NC(C)=O,COC(=O)CNS(=O)(=O)[CH-]NC(C)=O,202.1
COC(=O)CNS(=O)(=O)C[N]C(C)=O,COC(=O)CNS(=O)(=O)C[N-]C(C)=O,360.4
[CH2]C(=O)NCS(=O)(=O)NCC(=O)OC,[CH2-]C(=O)NCS(=O)(=O)NCC(=O)OC,202.6
COC(=O)[CH]NS(=O)(=O)COC(C)=O,COC(=O)[CH-]NS(=O)(=O)COC(C)=O,222.0
COC(=O)C[N]S(=O)(=O)COC(C)=O,COC(=O)C[N-]S(=O)(=O)COC(C)=O,352.7
COC(=O)CNS(=O)(=O)[CH]OC(C)=O,COC(=O)CNS(=O)(=O)[CH-]OC(C)=O,216.7
[CH2]C(=O)OCS(=O)(=O)NCC(=O)OC,[CH2-]C(=O)OCS(=O)(=O)NCC(=O)OC,243.0